Computed conformers of NC(=O)c1c(S)c(O)nn1/C=N/O (isolated molecules, atoms numbered as in the SMILES, hydrogens last, ±0.4 kJ/mol)

| conformer | shape | energy above the lowest (kJ/mol) |
| --- | --- | --- |
| 1 | H14-N1-C2-O3 1°; N1-C2-C4-C5 -179°; C4-C5-S6-H16 0°; C5-C7-O8-H17 180°; N9-N10-C11-N12 -178°; hydrogen bond N1-H···N12 1.82 Å | 0.0 |
| 2 | H14-N1-C2-O3 178°; N1-C2-C4-C5 -180°; C4-C5-S6-H16 -179°; C5-C7-O8-H17 -180°; N9-N10-C11-N12 -178°; hydrogen bond N1-H···N12 1.86 Å | 0.2 |
| 3 | H14-N1-C2-O3 -175°; N1-C2-C4-C5 -12°; C4-C5-S6-H16 116°; C5-C7-O8-H17 -180°; N9-N10-C11-N12 2° | 2.5 |
| 4 | H14-N1-C2-O3 179°; N1-C2-C4-C5 -178°; C4-C5-S6-H16 -3°; C5-C7-O8-H17 -2°; N9-N10-C11-N12 179°; hydrogen bond N1-H···N12 1.82 Å | 6.0 |